Distorted molecules, calculated positions (Å) and forces (eV/Å, ±0.009). Atoms in the order of the SMILES, hydrogens last

C=C[C@@H](N)C[C@@H](C=C)OC

Energy above the relaxed shape: 0.385 eV

25
positions, forces
C 2.597 0.991 -0.624 -0.977 -1.116 -0.683
C 1.993 -0.200 -0.785 0.958 -0.404 0.603
C 0.695 -0.429 -1.491 0.324 -0.516 -0.807
N 0.853 -1.316 -2.701 0.377 0.662 0.554
C -0.309 -1.107 -0.578 -1.114 -0.430 -0.776
C -0.691 -0.275 0.607 -1.404 0.600 -0.156
C -1.387 1.053 0.224 -0.009 -2.491 -0.286
C -0.928 2.228 0.554 2.294 0.750 1.343
O -1.588 -1.080 1.356 -0.353 -0.044 -0.349
C -1.853 -0.564 2.612 -0.859 -0.142 2.205
H 3.554 1.069 -0.176 0.582 0.192 0.413
H 2.118 1.851 -1.048 0.012 0.489 0.003
H 2.479 -1.119 -0.369 -0.404 0.772 -0.374
H 0.335 0.554 -1.855 -0.077 -0.581 0.219
H 1.137 -2.255 -2.392 0.004 0.604 -0.219
H 1.610 -0.916 -3.270 -0.376 -0.507 0.297
H -1.244 -1.284 -1.174 0.792 -0.039 0.452
H 0.039 -2.101 -0.202 -0.045 0.757 -0.409
H 0.165 -0.118 1.225 0.813 0.622 0.460
H -2.312 0.937 -0.351 0.321 0.012 0.153
H -1.392 3.120 0.247 -0.546 0.951 -0.225
H 0.026 2.329 1.153 -1.203 -0.140 -0.756
H -2.388 0.416 2.678 0.628 -0.456 -0.590
H -2.528 -1.261 3.156 0.385 0.193 -0.639
H -0.950 -0.525 3.253 -0.122 0.262 -0.434

Bond to hydrogen, length, relaxed length, force on H away from its neighbour:
C1–H11 1.060 1.080 0.714
C1–H12 1.072 1.084 0.386
C2–H13 1.120 1.088 -0.948
C3–H14 1.108 1.092 -0.562
N4–H15 1.029 1.014 -0.616
N4–H16 1.028 1.012 -0.639
C5–H17 1.123 1.091 -0.893
C5–H18 1.118 1.095 -0.824
C6–H19 1.067 1.099 1.010
C7–H20 1.095 1.086 -0.353
C8–H21 1.051 1.081 1.114
C8–H22 1.131 1.082 -1.428
C10–H23 1.118 1.092 -0.735
C10–H24 1.112 1.086 -0.667
C10–H25 1.108 1.095 -0.341

O=C[C@@H](Br)CCO

Energy above the relaxed shape: 1.209 eV

14
positions, forces
O 0.922 2.688 -0.061 -2.029 -0.688 -1.211
C -0.177 2.236 -0.423 1.688 1.046 2.289
C -0.461 0.767 -0.291 -1.878 -1.170 -0.625
Br -1.210 0.347 -2.110 -0.076 0.003 0.131
C 0.706 -0.154 -0.047 -3.484 3.258 7.303
C 0.370 -1.518 0.277 -3.173 -2.567 -1.106
O -0.686 -1.716 1.280 1.165 3.424 -0.498
H -1.039 2.918 -0.631 0.573 -0.531 -0.288
H -1.362 0.508 0.406 1.763 0.724 -1.154
H 1.494 -0.018 -0.591 4.188 0.409 -3.995
H 1.113 0.314 0.949 -0.584 -0.624 -1.227
H 1.198 -2.047 0.617 1.581 -0.915 0.201
H -0.033 -1.917 -0.678 0.406 -0.519 0.467
H -0.948 -2.600 1.357 -0.141 -1.850 -0.286

Bond to hydrogen, length, relaxed length, force on H away from its neighbour:
C2–H8 1.119 1.102 -0.712
C3–H9 1.168 1.087 -2.209
C5–H10 0.967 1.090 5.717
C5–H11 1.173 1.091 -1.493
C6–H12 1.040 1.093 1.790
C6–H13 1.111 1.093 -0.362
O7–H14 0.925 0.957 1.784